# Calculated bond strengths of CSC1CCSC1C(C)=O (isolated molecules, 298.15 K, machine-learned potential, ±0.5 kcal/mol)

bond	radicals formed	bond dissociation enthalpy (kcal/mol)
C-S	[CH3] + CC(=O)C1SCCC1[S]	73.9
C-S	C[S] + CC(=O)C1[CH]CCS1	72.0
C-C	CSC1[CH]SCC1 + C[C]=O	73.8
C-C	CSC1CCSC1[C]=O + [CH3]	86.4
C-H	[CH2]SC1CCSC1C(C)=O + [H]	93.5
C-H	CS[C]1CCSC1C(C)=O + [H]	91.5
C-H	CSC1[CH]CSC1C(C)=O + [H]	98.2
C-H	CSC1C[CH]SC1C(C)=O + [H]	93.0
C-H	CSC1CCS[C]1C(C)=O + [H]	80.4
C-H	[CH2]C(=O)C1SCCC1SC + [H]	96.4